# Computed geometry of C#CCC(=O)C=C(O)O, C6H6O3 (gas phase, Å, at the energy minimum)

Rotational constants (GHz): 3.011, 1.011, 0.760

15
C6H6O3
C -1.4682 0.6553 -2.7758
H 1.4646 -0.2152 1.9106
C -0.3283 -0.4116 0.4837
H -2.3430 0.5016 -3.3572
H -1.2122 -0.5649 -0.1077
C 0.7304 1.0446 -1.3261
O 0.8420 -0.8271 2.4818
O -1.1706 -1.7353 2.2381
O 1.7921 0.5588 0.7200
C -0.4732 0.8328 -2.1206
C 0.7573 0.3733 0.0340
H 0.8876 2.1100 -1.1532
H 1.6084 0.6904 -1.8677
C -0.2054 -0.9822 1.7306
H -0.8815 -2.0304 3.1095